## Bond lengths and angles, calculated (gas phase, atoms numbered as in the SMILES, hydrogens last)

### CO[C@H]1O[C@H](CCCc2ccn[nH]2)[C@H](S(N)(=O)=O)O1

bond: length (Å)
C1-O2: 1.418
O2-C3: 1.384
C3-O4: 1.369
O4-C5: 1.431
C5-C6: 1.518
C6-C7: 1.531
C7-C8: 1.532
C8-C9: 1.495
C9:C10: 1.381
C10:C11: 1.408
C11:N12: 1.330
N12:N13: 1.348
C5-C14: 1.536
C14-S15: 1.807
S15-N16: 1.629
S15=O17: 1.423
S15=O18: 1.433
C14-O19: 1.412
O19-C3: 1.425
N13:C9: 1.354

angle: value (degrees)
C1-O2-C3: 112.6
O2-C3-O4: 109.3
O2-C3-O19: 110.2
O4-C3-O19: 107.1
C3-O4-C5: 106.4
O4-C5-C6: 106.9
O4-C5-C14: 101.2
C6-C5-C14: 122.1
C5-C6-C7: 118.1
C6-C7-C8: 116.2
C7-C8-C9: 113.9
C8-C9-C10: 131.8
C8-C9-N13: 122.6
C10-C9-N13: 105.7

### CO[C@H]1O[C@H](CCCc2ccn[nH]2)[C@@H](S(N)(=O)=O)O1

bond: length (Å)
C1-O2: 1.418
O2-C3: 1.382
C3-O4: 1.377
O4-C5: 1.433
C5-C6: 1.513
C6-C7: 1.530
C7-C8: 1.536
C8-C9: 1.492
C9:C10: 1.382
C10:C11: 1.404
C11:N12: 1.331
N12:N13: 1.349
C5-C14: 1.532
C14-S15: 1.795
S15-N16: 1.607
S15=O17: 1.424
S15=O18: 1.439
C14-O19: 1.405
O19-C3: 1.421
N13:C9: 1.350

angle: value (degrees)
C1-O2-C3: 112.6
O2-C3-O4: 108.8
O2-C3-O19: 111.6
O4-C3-O19: 106.7
C3-O4-C5: 105.2
O4-C5-C6: 109.7
O4-C5-C14: 100.9
C6-C5-C14: 114.2
C5-C6-C7: 114.8
C6-C7-C8: 114.2
C7-C8-C9: 113.5
C8-C9-C10: 131.3
C8-C9-N13: 122.5
C10-C9-N13: 105.9

### CO[C@H]1O[C@@H](CCCc2ccn[nH]2)[C@H](S(N)(=O)=O)O1

bond: length (Å)
C1-O2: 1.420
O2-C3: 1.386
C3-O4: 1.373
O4-C5: 1.429
C5-C6: 1.519
C6-C7: 1.527
C7-C8: 1.532
C8-C9: 1.491
C9:C10: 1.380
C10:C11: 1.409
C11:N12: 1.329
N12:N13: 1.345
C5-C14: 1.543
C14-S15: 1.792
S15-N16: 1.630
S15=O17: 1.423
S15=O18: 1.434
C14-O19: 1.403
O19-C3: 1.415
N13:C9: 1.353

angle: value (degrees)
C1-O2-C3: 112.4
O2-C3-O4: 109.1
O2-C3-O19: 110.8
O4-C3-O19: 107.0
C3-O4-C5: 108.2
O4-C5-C6: 112.5
O4-C5-C14: 102.6
C6-C5-C14: 113.2
C5-C6-C7: 112.6
C6-C7-C8: 113.7
C7-C8-C9: 112.1
C8-C9-C10: 132.7
C8-C9-N13: 121.5
C10-C9-N13: 105.8

### CO[C@@H]1O[C@H](CCCc2ccn[nH]2)[C@H](S(N)(=O)=O)O1

bond: length (Å)
C1-O2: 1.428
O2-C3: 1.389
C3-O4: 1.387
O4-C5: 1.433
C5-C6: 1.510
C6-C7: 1.523
C7-C8: 1.531
C8-C9: 1.495
C9:C10: 1.382
C10:C11: 1.410
C11:N12: 1.329
N12:N13: 1.346
C5-C14: 1.531
C14-S15: 1.831
S15-N16: 1.618
S15=O17: 1.432
S15=O18: 1.423
C14-O19: 1.409
O19-C3: 1.405
N13:C9: 1.353

angle: value (degrees)
C1-O2-C3: 112.3
O2-C3-O4: 106.9
O2-C3-O19: 112.3
O4-C3-O19: 107.4
C3-O4-C5: 108.7
O4-C5-C6: 108.8
O4-C5-C14: 102.0
C6-C5-C14: 122.4
C5-C6-C7: 114.1
C6-C7-C8: 111.2
C7-C8-C9: 111.9
C8-C9-C10: 132.1
C8-C9-N13: 122.3
C10-C9-N13: 105.5

### CO[C@H]1O[C@H](Cl)C[C@@H]1C

bond: length (Å)
C1-O2: 1.418
O2-C3: 1.393
C3-O4: 1.426
O4-C5: 1.396
C5-Cl6: 1.811
C5-C7: 1.523
C7-C8: 1.531
C8-C9: 1.522
C8-C3: 1.519

angle: value (degrees)
C1-O2-C3: 112.7
O2-C3-O4: 110.9
O2-C3-C8: 108.6
O4-C3-C8: 106.0
C3-O4-C5: 110.4
O4-C5-Cl6: 109.4
O4-C5-C7: 107.1
Cl6-C5-C7: 111.8
C5-C7-C8: 103.2
C7-C8-C9: 113.9
C7-C8-C3: 100.5
C9-C8-C3: 111.9